# Computed bond strengths (isolated molecules, 298.15 K, some bonds left out, ±2 kJ/mol)

## COC(=O)C(CSC)OC(C)=O

| bond | radicals formed | bond dissociation enthalpy (kJ/mol) |
| --- | --- | --- |
| C-S | [CH2]C(OC(C)=O)C(=O)OC + C[S] | 309 |
| C-S | COC(=O)C(C[S])OC(C)=O + [CH3] | 312 |
| C-C | COC(=O)[CH]OC(C)=O + [CH2]SC | 319 |
| C-O | COC(=O)[CH]CSC + CC([O])=O | 336 |
| C-C | CO[C]=O + CSC[CH]OC(C)=O | 374 |
| C-O | [CH3] + CSCC(OC(C)=O)C([O])=O | 377 |
| C-H | COC(=O)[C](CSC)OC(C)=O + [H] | 389 |
| C-H | COC(=O)C([CH]SC)OC(C)=O + [H] | 390 |
| C-H | [CH2]SCC(OC(C)=O)C(=O)OC + [H] | 395 |
| C-C | COC(=O)C(CSC)O[C]=O + [CH3] | 401 |
| C-H | [CH2]C(=O)OC(CSC)C(=O)OC + [H] | 417 |
| C-O | COC(=O)C([O])CSC + C[C]=O | 421 |
| C-H | [CH2]OC(=O)C(CSC)OC(C)=O + [H] | 424 |
| C-O | C[O] + CSCC([C]=O)OC(C)=O | 425 |

## O=C(NCF)c1cccc(F)c1

| bond | radicals formed | bond dissociation enthalpy (kJ/mol) |
| --- | --- | --- |
| C-N | O=[C]c1cccc(F)c1 + [NH]CF | 398 |
| C-H | O=C(N[CH]F)c1cccc(F)c1 + [H] | 412 |
| C-N | [NH]C(=O)c1cccc(F)c1 + [CH2]F | 415 |
| C-C | O=[C]NCF + Fc1c[c]ccc1 | 423 |
| N-H | O=C([N]CF)c1cccc(F)c1 + [H] | 452 |
| C-F | [CH2]NC(=O)c1cccc(F)c1 + [F] | 454 |
| C-H | O=C(NCF)c1[c]ccc(F)c1 + [H] | 467 |
| C-H | O=C(NCF)c1c[c]cc(F)c1 + [H] | 474 |
| C-H | O=C(NCF)c1[c]c(F)ccc1 + [H] | 475 |
| C-H | O=C(NCF)c1cc[c]c(F)c1 + [H] | 484 |
| C-F | O=C(NCF)c1c[c]ccc1 + [F] | 528 |

## c1cc2c(o1)CCO2

| bond | radicals formed | bond dissociation enthalpy (kJ/mol) |
| --- | --- | --- |
| C-H | [CH]1COc2ccoc21 + [H] | 337 |
| C-H | [CH]1Cc2occc2O1 + [H] | 396 |
| C-H | [c]1cc2c(o1)CCO2 + [H] | 498 |
| C-H | [c]1coc2c1OCC2 + [H] | 504 |

## CSC1CCC1

| bond | radicals formed | bond dissociation enthalpy (kJ/mol) |
| --- | --- | --- |
| C-S | [CH3] + [S]C1CCC1 | 305 |
| C-S | C[S] + [CH]1CCC1 | 311 |
| C-H | CS[C]1CCC1 + [H] | 390 |
| C-H | [CH2]SC1CCC1 + [H] | 391 |
| C-H | CSC1[CH]CC1 + [H] | 416 |
| C-H | CSC1C[CH]C1 + [H] | 419 |

## CO[SiH2][SiH3]

| bond | radicals formed | bond dissociation enthalpy (kJ/mol) |
| --- | --- | --- |
| Si-Si | CO[SiH2] + [SiH3] | 321 |
| Si-H | CO[SiH2][SiH2] + [H] | 370 |
| Si-H | CO[SiH][SiH3] + [H] | 375 |
| C-H | [CH2]O[SiH2][SiH3] + [H] | 405 |
| O-Si | C[O] + [SiH2][SiH3] | 451 |

## O=CN1CCC(Cc2ccccc2)C1

| bond | radicals formed | bond dissociation enthalpy (kJ/mol) |
| --- | --- | --- |
| C-C | O=CN1C[CH]CC1 + [CH2]c1ccccc1 | 322 |
| C-H | O=CN1CCC([CH]c2ccccc2)C1 + [H] | 372 |
| C-H | O=CN1[CH]CC(Cc2ccccc2)C1 + [H] | 382 |
| C-H | O=CN1[CH]C(Cc2ccccc2)CC1 + [H] | 383 |
| C-N | [CH]=O + c1ccc(CC2CC[N]C2)cc1 | 387 |
| C-H | O=[C]N1CCC(Cc2ccccc2)C1 + [H] | 393 |
| C-H | O=CN1CC[C](Cc2ccccc2)C1 + [H] | 407 |
| C-H | O=CN1C[CH]C(Cc2ccccc2)C1 + [H] | 415 |
| C-C | [CH2]C1CCN(C=O)C1 + [c]1ccccc1 | 433 |
| C-H | O=CN1CCC(Cc2[c]cccc2)C1 + [H] | 470 |
| C-H | O=CN1CCC(Cc2c[c]ccc2)C1 + [H] | 471 |
| C-H | O=CN1CCC(Cc2cc[c]cc2)C1 + [H] | 473 |

## C=C(C)COC(=O)CCOC

| bond | radicals formed | bond dissociation enthalpy (kJ/mol) |
| --- | --- | --- |
| C-O | [CH2]C(=C)C + COCCC([O])=O | 318 |
| C-C | [CH2]C(=O)OCC(=C)C + [CH2]OC | 348 |
| C-O | C=C(C)COC(=O)CC[O] + [CH3] | 353 |
| C-O | [CH2]CC(=O)OCC(=C)C + C[O] | 359 |
| C-H | C=C(C)[CH]OC(=O)CCOC + [H] | 363 |
| C-H | [CH2]C(=C)COC(=O)CCOC + [H] | 375 |
| C-C | C=C(C)CO[C]=O + [CH2]COC | 394 |
| C-H | C=C(C)COC(=O)[CH]COC + [H] | 400 |
| C-H | C=C(C)COC(=O)C[CH]OC + [H] | 401 |
| C-H | [CH2]OCCC(=O)OCC(=C)C + [H] | 405 |
| C-C | C=[C]C + [CH2]OC(=O)CCOC | 410 |
| C-O | C=C(C)C[O] + COCC[C]=O | 420 |
| C-C | C=[C]COC(=O)CCOC + [CH3] | 424 |
| C-H | [CH]=C(C)COC(=O)CCOC + [H] | 471 |

## CC1CCCC(C(C)C)N1

| bond | radicals formed | bond dissociation enthalpy (kJ/mol) |
| --- | --- | --- |
| C-C | CC1CCC[CH]N1 + C[CH]C | 336 |
| C-C | [CH3] + CC(C)C1CCC[CH]N1 | 350 |
| C-C | C[CH]C1CCCC(C)N1 + [CH3] | 366 |
| C-H | CC1CCC[C](C(C)C)N1 + [H] | 381 |
| C-H | C[C]1CCCC(C(C)C)N1 + [H] | 381 |
| N-H | CC1CCCC(C(C)C)[N]1 + [H] | 395 |
| C-H | C[C](C)C1CCCC(C)N1 + [H] | 402 |
| C-H | CC1C[CH]CC(C(C)C)N1 + [H] | 413 |
| C-H | CC1CC[CH]C(C(C)C)N1 + [H] | 419 |
| C-H | CC1[CH]CCC(C(C)C)N1 + [H] | 422 |
| C-H | [CH2]C(C)C1CCCC(C)N1 + [H] | 422 |
| C-H | [CH2]C1CCCC(C(C)C)N1 + [H] | 427 |